Bond dissociation enthalpy by substituent, calculated (isolated molecules, 298.15 K, ±0.018 eV):

substituent: molecule; product; bond dissociation enthalpy (eV)
tert-butyl: CCC(O)CC(C)(C)C; CC[CH]CC(C)(C)C + [OH]; 4.063
trifluoromethyl: CCC(O)CC(F)(F)F; CC[CH]CC(F)(F)F + [OH]; 4.153
benzyl: CCC(O)CCc1ccccc1; CC[CH]CCc1ccccc1 + [OH]; 4.156
mercapto: CCC(O)CS; CC[CH]CS + [OH]; 4.177
propargyl: C#CCCC(O)CC; C#CCC[CH]CC + [OH]; 4.180
4-nitrophenyl: CCC(O)Cc1ccc([N+](=O)[O-])cc1; CC[CH]Cc1ccc([N+](=O)[O-])cc1 + [OH]; 4.196
4-methylphenyl: CCC(O)Cc1ccc(C)cc1; CC[CH]Cc1ccc(C)cc1 + [OH]; 4.230
amino: CCC(O)CN; CC[CH]CN + [OH]; 4.285

nitro: O=[N+]([O-])CC(F)Br; O=[N+]([O-])C[CH]Br + [F]; 4.744
carboxy: O=C(O)CC(F)Br; O=C(O)C[CH]Br + [F]; 4.809
methoxy: COCC(F)Br; COC[CH]Br + [F]; 4.831
cyclobutyl: FC(Br)CC1CCC1; [F] + Br[CH]CC1CCC1; 4.850
H: CC(F)Br; C[CH]Br + [F]; 4.853
propargyl: C#CCCC(F)Br; C#CCC[CH]Br + [F]; 4.855
hydroxy: OCC(F)Br; OC[CH]Br + [F]; 4.872